Bond lengths and angles, computed (isolated molecules, atoms numbered as in the SMILES, hydrogens last):

**c1ccc(O[C@@H]2CCCC[C@@H]3NC[C@H]4CCC[C@H]4[C@H]3C2)cc1**

{"bond": "C1:C2", "length_angstrom": 1.387}
{"bond": "C2:C3", "length_angstrom": 1.394}
{"bond": "C3:C4", "length_angstrom": 1.394}
{"bond": "C4-O5", "length_angstrom": 1.360}
{"bond": "O5-C6", "length_angstrom": 1.436}
{"bond": "C6-C7", "length_angstrom": 1.515}
{"bond": "C7-C8", "length_angstrom": 1.524}
{"bond": "C8-C9", "length_angstrom": 1.534}
{"bond": "C9-C10", "length_angstrom": 1.534}
{"bond": "C10-C11", "length_angstrom": 1.531}
{"bond": "C11-N12", "length_angstrom": 1.466}
{"bond": "N12-C13", "length_angstrom": 1.456}
{"bond": "C13-C14", "length_angstrom": 1.525}
{"bond": "C14-C15", "length_angstrom": 1.527}
{"bond": "C15-C16", "length_angstrom": 1.542}
{"bond": "C16-C17", "length_angstrom": 1.547}
{"bond": "C17-C18", "length_angstrom": 1.543}
{"bond": "C18-C19", "length_angstrom": 1.536}
{"bond": "C19-C20", "length_angstrom": 1.539}
{"bond": "C4:C21", "length_angstrom": 1.397}
{"bond": "C21:C22", "length_angstrom": 1.385}
{"bond": "C22:C1", "length_angstrom": 1.394}
{"bond": "C20-C6", "length_angstrom": 1.524}
{"bond": "C19-C11", "length_angstrom": 1.541}
{"bond": "C18-C14", "length_angstrom": 1.529}

{"angle": "C2-C1-C22", "value_degrees": 119.1}
{"angle": "C1-C2-C3", "value_degrees": 121.1}
{"angle": "C2-C3-C4", "value_degrees": 119.5}
{"angle": "C3-C4-O5", "value_degrees": 125.1}
{"angle": "C3-C4-C21", "value_degrees": 119.6}
{"angle": "O5-C4-C21", "value_degrees": 115.2}
{"angle": "C4-O5-C6", "value_degrees": 119.5}
{"angle": "O5-C6-C7", "value_degrees": 104.1}
{"angle": "O5-C6-C20", "value_degrees": 109.3}
{"angle": "C7-C6-C20", "value_degrees": 116.1}
{"angle": "C6-C7-C8", "value_degrees": 115.8}
{"angle": "C7-C8-C9", "value_degrees": 117.2}
{"angle": "C8-C9-C10", "value_degrees": 115.4}
{"angle": "C9-C10-C11", "value_degrees": 117.0}

**c1ccc(O[C@@H]2CCNCCc3cccnc32)cc1**

{"bond": "C1:C2", "length_angstrom": 1.393}
{"bond": "C2:C3", "length_angstrom": 1.386}
{"bond": "C3:C4", "length_angstrom": 1.396}
{"bond": "C4-O5", "length_angstrom": 1.365}
{"bond": "O5-C6", "length_angstrom": 1.423}
{"bond": "C6-C7", "length_angstrom": 1.524}
{"bond": "C7-C8", "length_angstrom": 1.526}
{"bond": "C8-N9", "length_angstrom": 1.460}
{"bond": "N9-C10", "length_angstrom": 1.450}
{"bond": "C10-C11", "length_angstrom": 1.541}
{"bond": "C11-C12", "length_angstrom": 1.499}
{"bond": "C12:C13", "length_angstrom": 1.394}
{"bond": "C13:C14", "length_angstrom": 1.386}
{"bond": "C14:C15", "length_angstrom": 1.388}
{"bond": "C15:N16", "length_angstrom": 1.332}
{"bond": "N16:C17", "length_angstrom": 1.340}
{"bond": "C4:C18", "length_angstrom": 1.392}
{"bond": "C18:C19", "length_angstrom": 1.395}
{"bond": "C19:C1", "length_angstrom": 1.387}
{"bond": "C17-C6", "length_angstrom": 1.522}
{"bond": "C17:C12", "length_angstrom": 1.402}

{"angle": "C2-C1-C19", "value_degrees": 119.2}
{"angle": "C1-C2-C3", "value_degrees": 120.4}
{"angle": "C2-C3-C4", "value_degrees": 120.0}
{"angle": "C3-C4-O5", "value_degrees": 115.2}
{"angle": "C3-C4-C18", "value_degrees": 120.2}
{"angle": "O5-C4-C18", "value_degrees": 124.6}
{"angle": "C4-O5-C6", "value_degrees": 118.2}
{"angle": "O5-C6-C7", "value_degrees": 106.4}
{"angle": "O5-C6-C17", "value_degrees": 113.9}
{"angle": "C7-C6-C17", "value_degrees": 114.7}
{"angle": "C6-C7-C8", "value_degrees": 117.3}
{"angle": "C7-C8-N9", "value_degrees": 115.2}
{"angle": "C8-N9-C10", "value_degrees": 116.4}
{"angle": "N9-C10-C11", "value_degrees": 116.1}

**c1ccc(O[C@@H]2CNc3ncoc3C2)nc1**

{"bond": "C1:C2", "length_angstrom": 1.398}
{"bond": "C2:C3", "length_angstrom": 1.378}
{"bond": "C3:C4", "length_angstrom": 1.402}
{"bond": "C4-O5", "length_angstrom": 1.350}
{"bond": "O5-C6", "length_angstrom": 1.429}
{"bond": "C6-C7", "length_angstrom": 1.528}
{"bond": "C7-N8", "length_angstrom": 1.461}
{"bond": "N8-C9", "length_angstrom": 1.390}
{"bond": "C9:N10", "length_angstrom": 1.383}
{"bond": "N10:C11", "length_angstrom": 1.294}
{"bond": "C11:O12", "length_angstrom": 1.349}
{"bond": "O12:C13", "length_angstrom": 1.376}
{"bond": "C13-C14", "length_angstrom": 1.480}
{"bond": "C4:N15", "length_angstrom": 1.319}
{"bond": "N15:C16", "length_angstrom": 1.344}
{"bond": "C16:C1", "length_angstrom": 1.380}
{"bond": "C14-C6", "length_angstrom": 1.535}
{"bond": "C13:C9", "length_angstrom": 1.349}

{"angle": "C2-C1-C16", "value_degrees": 118.0}
{"angle": "C1-C2-C3", "value_degrees": 119.3}
{"angle": "C2-C3-C4", "value_degrees": 117.7}
{"angle": "C3-C4-O5", "value_degrees": 116.0}
{"angle": "C3-C4-N15", "value_degrees": 124.2}
{"angle": "O5-C4-N15", "value_degrees": 119.8}
{"angle": "C4-O5-C6", "value_degrees": 117.7}
{"angle": "O5-C6-C7", "value_degrees": 104.7}
{"angle": "O5-C6-C14", "value_degrees": 110.9}
{"angle": "C7-C6-C14", "value_degrees": 112.6}
{"angle": "C6-C7-N8", "value_degrees": 109.8}
{"angle": "C7-N8-C9", "value_degrees": 110.4}
{"angle": "N8-C9-N10", "value_degrees": 125.9}
{"angle": "N8-C9-C13", "value_degrees": 123.8}

**c1ccc(O[C@@H]2N[C@@H]3SCC[C@@H]32)cc1**

{"bond": "C1:C2", "length_angstrom": 1.394}
{"bond": "C2:C3", "length_angstrom": 1.386}
{"bond": "C3:C4", "length_angstrom": 1.394}
{"bond": "C4-O5", "length_angstrom": 1.369}
{"bond": "O5-C6", "length_angstrom": 1.410}
{"bond": "C6-N7", "length_angstrom": 1.467}
{"bond": "N7-C8", "length_angstrom": 1.477}
{"bond": "C8-S9", "length_angstrom": 1.802}
{"bond": "S9-C10", "length_angstrom": 1.815}
{"bond": "C10-C11", "length_angstrom": 1.527}
{"bond": "C11-C12", "length_angstrom": 1.522}
{"bond": "C4:C13", "length_angstrom": 1.392}
{"bond": "C13:C14", "length_angstrom": 1.394}
{"bond": "C14:C1", "length_angstrom": 1.387}
{"bond": "C12-C6", "length_angstrom": 1.541}
{"bond": "C12-C8", "length_angstrom": 1.554}

{"angle": "C2-C1-C14", "value_degrees": 119.3}
{"angle": "C1-C2-C3", "value_degrees": 120.5}
{"angle": "C2-C3-C4", "value_degrees": 119.8}
{"angle": "C3-C4-O5", "value_degrees": 116.0}
{"angle": "C3-C4-C13", "value_degrees": 120.4}
{"angle": "O5-C4-C13", "value_degrees": 123.6}
{"angle": "C4-O5-C6", "value_degrees": 116.1}
{"angle": "O5-C6-N7", "value_degrees": 116.7}
{"angle": "O5-C6-C12", "value_degrees": 112.1}
{"angle": "N7-C6-C12", "value_degrees": 90.8}
{"angle": "C6-N7-C8", "value_degrees": 92.3}
{"angle": "N7-C8-S9", "value_degrees": 118.5}
{"angle": "N7-C8-C12", "value_degrees": 89.9}
{"angle": "S9-C8-C12", "value_degrees": 108.8}

**c1ccc(O[C@@H]2N[C@@H]3SCC[C@H]32)cc1**

{"bond": "C1:C2", "length_angstrom": 1.394}
{"bond": "C2:C3", "length_angstrom": 1.385}
{"bond": "C3:C4", "length_angstrom": 1.394}
{"bond": "C4-O5", "length_angstrom": 1.367}
{"bond": "O5-C6", "length_angstrom": 1.393}
{"bond": "C6-N7", "length_angstrom": 1.498}
{"bond": "N7-C8", "length_angstrom": 1.479}
{"bond": "C8-S9", "length_angstrom": 1.807}
{"bond": "S9-C10", "length_angstrom": 1.871}
{"bond": "C10-C11", "length_angstrom": 1.561}
{"bond": "C11-C12", "length_angstrom": 1.504}
{"bond": "C4:C13", "length_angstrom": 1.391}
{"bond": "C13:C14", "length_angstrom": 1.395}
{"bond": "C14:C1", "length_angstrom": 1.386}
{"bond": "C12-C6", "length_angstrom": 1.531}
{"bond": "C12-C8", "length_angstrom": 1.505}

{"angle": "C2-C1-C14", "value_degrees": 119.2}
{"angle": "C1-C2-C3", "value_degrees": 120.5}
{"angle": "C2-C3-C4", "value_degrees": 119.9}
{"angle": "C3-C4-O5", "value_degrees": 115.5}
{"angle": "C3-C4-C13", "value_degrees": 120.1}
{"angle": "O5-C4-C13", "value_degrees": 124.4}
{"angle": "C4-O5-C6", "value_degrees": 117.6}
{"angle": "O5-C6-N7", "value_degrees": 116.2}
{"angle": "O5-C6-C12", "value_degrees": 114.1}
{"angle": "N7-C6-C12", "value_degrees": 86.4}
{"angle": "C6-N7-C8", "value_degrees": 86.4}
{"angle": "N7-C8-S9", "value_degrees": 132.1}
{"angle": "N7-C8-C12", "value_degrees": 88.0}
{"angle": "S9-C8-C12", "value_degrees": 104.2}

**c1ccc(O[C@@H]2N[C@H]3SCC[C@@H]23)cc1**

{"bond": "C1:C2", "length_angstrom": 1.387}
{"bond": "C2:C3", "length_angstrom": 1.395}
{"bond": "C3:C4", "length_angstrom": 1.393}
{"bond": "C4-O5", "length_angstrom": 1.366}
{"bond": "O5-C6", "length_angstrom": 1.417}
{"bond": "C6-N7", "length_angstrom": 1.457}
{"bond": "N7-C8", "length_angstrom": 1.473}
{"bond": "C8-S9", "length_angstrom": 1.799}
{"bond": "S9-C10", "length_angstrom": 1.812}
{"bond": "C10-C11", "length_angstrom": 1.528}
{"bond": "C11-C12", "length_angstrom": 1.523}
{"bond": "C4:C13", "length_angstrom": 1.395}
{"bond": "C13:C14", "length_angstrom": 1.385}
{"bond": "C14:C1", "length_angstrom": 1.394}
{"bond": "C12-C6", "length_angstrom": 1.533}
{"bond": "C12-C8", "length_angstrom": 1.555}

{"angle": "C2-C1-C14", "value_degrees": 119.3}
{"angle": "C1-C2-C3", "value_degrees": 120.9}
{"angle": "C2-C3-C4", "value_degrees": 119.2}
{"angle": "C3-C4-O5", "value_degrees": 124.0}
{"angle": "C3-C4-C13", "value_degrees": 120.2}
{"angle": "O5-C4-C13", "value_degrees": 115.8}
{"angle": "C4-O5-C6", "value_degrees": 116.4}
{"angle": "O5-C6-N7", "value_degrees": 115.8}
{"angle": "O5-C6-C12", "value_degrees": 108.6}
{"angle": "N7-C6-C12", "value_degrees": 90.1}
{"angle": "C6-N7-C8", "value_degrees": 92.3}
{"angle": "N7-C8-S9", "value_degrees": 114.8}
{"angle": "N7-C8-C12", "value_degrees": 88.6}
{"angle": "S9-C8-C12", "value_degrees": 109.0}